Conformers, calculated (isolated molecules, atoms numbered as in the SMILES, hydrogens last, ±0.1 kcal/mol):

**O=C(O)c1csc(Cl)n1**

conformer: shape | relative energy (kcal/mol)
- 1: O1-C2-O3-H10 180°; O1-C2-C4-C5 0°; hydrogen bond O3-H···N9 2.10 Å | 0.00
- 2: O1-C2-O3-H10 0°; O1-C2-C4-C5 -1° | 1.20
- 3: O1-C2-O3-H10 0°; O1-C2-C4-C5 -179° | 1.83

**O=C(O)c1csc(O)n1**

- 1: O1-C2-O3-H10 -180°; O1-C2-C4-C5 0°; S6-C7-O8-H12 180°; hydrogen bond O3-H···N9 2.09 Å | 0.00
- 2: O1-C2-O3-H10 0°; O1-C2-C4-C5 0°; S6-C7-O8-H12 -179° | 0.81
- 3: O1-C2-O3-H10 0°; O1-C2-C4-C5 -180°; S6-C7-O8-H12 180° | 1.12
- 4: O1-C2-O3-H10 -180°; O1-C2-C4-C5 0°; S6-C7-O8-H12 1°; hydrogen bond O3-H···N9 2.08 Å | 3.23
- 5: O1-C2-O3-H10 0°; O1-C2-C4-C5 0°; S6-C7-O8-H12 -1° | 5.07

**O=C(O)c1csc(S)n1**

- 1: O1-C2-O3-H10 -180°; O1-C2-C4-C5 0°; S6-C7-S8-H12 -180°; hydrogen bond O3-H···N9 2.08 Å | 0.00
- 2: O1-C2-O3-H10 180°; O1-C2-C4-C5 0°; S6-C7-S8-H12 1°; hydrogen bond O3-H···N9 2.09 Å | 0.14
- 3: O1-C2-O3-H10 0°; O1-C2-C4-C5 0°; S6-C7-S8-H12 -180° | 1.16
- 4: O1-C2-O3-H10 0°; O1-C2-C4-C5 179°; S6-C7-S8-H12 179° | 1.61
- 5: O1-C2-O3-H10 0°; O1-C2-C4-C5 -1°; S6-C7-S8-H12 -1° | 1.66

**O=C(O)c1csc([N+](=O)[O-])n1**

- 1: O1-C2-O3-H12 180°; O1-C2-C4-C5 0°; S6-C7-N8-O9 -1°; hydrogen bond O3-H···N11 2.13 Å | 0.00
- 2: O1-C2-O3-H12 0°; O1-C2-C4-C5 -1°; S6-C7-N8-O9 0° | 0.70
- 3: O1-C2-O3-H12 0°; O1-C2-C4-C5 -179°; S6-C7-N8-O9 -180° | 1.52

**O=Cc1csc(C2CC2)n1**

- 1: O1-C2-C3-C4 0°; S5-C6-C7-C8 -147° | 0.00
- 2: O1-C2-C3-C4 -179°; S5-C6-C7-C8 -146° | 2.11

**O=Cc1csc(C=O)n1**

- 1: O1-C2-C3-C4 0°; S5-C6-C7-O8 0° | 0.00
- 2: O1-C2-C3-C4 180°; S5-C6-C7-O8 0° | 2.73
- 3: O1-C2-C3-C4 0°; S5-C6-C7-O8 180° | 4.34
- 4: O1-C2-C3-C4 -180°; S5-C6-C7-O8 180° | 7.87